**Heats of reaction, computed (isolated molecules, 298.15 K, machine-learned potential, ±2 kJ/mol)**

reaction: ΔH (kJ/mol); ΔG (kJ/mol)
FCc1cnc[nH]1 + C (methane) → CF (fluoromethane) + Cc1cnc[nH]1: 17; 12
FCc1cnc[nH]1 + O[N+](=O)[O-] (nitric acid) → O=[N+]([O-])c1nc[nH]c1CF + O (water): -122; -115
FCc1cnc[nH]1 + O[N+](=O)[O-] (nitric acid) → O=[N+]([O-])c1ncc(CF)[nH]1 + O (water): -107; -101
C[SiH2]C(F)(F)F + ClCl (chlorine) → FC(F)(F)[SiH2]CCl + Cl (hydrogen chloride): -93; -92
CP(C)(=O)CC1CO1 + O (water) → CP(C)(=O)CC(O)CO: -112; -64
CP(C)(=O)CC1CO1 + C (methane) → CC1CO1 (methyloxirane) + CP(C)(C)=O (trimethylphosphine oxide): 7; 1
CP(C)(=O)CC1CO1 + ClCl (chlorine) → CP(C)(=O)CC1OC1Cl + Cl (hydrogen chloride): -129; -127
CP(C)(=O)CC1CO1 + ClCl (chlorine) → CP(=O)(CCl)CC1CO1 + Cl (hydrogen chloride): -105; -102
CSCC(C)CC(=O)O + OO (hydrogen peroxide) → CC(CC(=O)O)CS(C)=O + O (water): -226; -216
CSCC(C)CC(=O)O + CN (methylamine) → CNC(=O)CC(C)CSC + O (water): -27; -26
CSCC(C)CC(=O)O → CSCC(C)C + O=C=O (carbon dioxide): -25; -73
CSCC(C)CC(=O)O + C (methane) → CCCC(=O)O + CCSC: 22; 8
C#CCCOC(C)=O + C (methane) → C#CCC (ethylacetylene) + COC(C)=O (methyl acetate): 19; 11
C#CCCOC(C)=O + ClCl (chlorine) → C#CCC(Cl)OC(C)=O + Cl (hydrogen chloride): -126; -123
C#CCCOC(C)=O + [H][H] (hydrogen) → C=CCCOC(C)=O: -169; -131
C#CCCOC(C)=O + O (water) → C#CCCO ((2-hydroxyethyl)acetylene) + CC(=O)O (acetic acid): 12; 8
CSCSCN + OO (hydrogen peroxide) → CSCS(=O)CN + O (water): -213; -207
CSCSCN + ClCl (chlorine) → CSC(Cl)SCN + Cl (hydrogen chloride): -110; -108
CSCSCN + OO (hydrogen peroxide) → CS(=O)CSCN + O (water): -227; -218
CSCSCN + ClCl (chlorine) → NCSCSCCl + Cl (hydrogen chloride): -116; -112